Computed bond strengths (gas phase, 298.15 K, ±0.02 eV)

CCC(=O)NCF

bond: radicals formed; bond dissociation enthalpy (eV)
C-F: [CH2]NC(=O)CC + [F]; 4.712
N-H: CCC(=O)[N]CF + [H]; 4.700
C-H: [CH2]CC(=O)NCF + [H]; 4.374
C-N: CCC([NH])=O + [CH2]F; 4.323
C-H: CCC(=O)N[CH]F + [H]; 4.253
C-N: CC[C]=O + [NH]CF; 4.094
C-H: C[CH]C(=O)NCF + [H]; 4.010
C-C: [CH2]C + O=[C]NCF; 3.787
C-C: [CH3] + [CH2]C(=O)NCF; 3.713

FC(F)c1cscn1

C-H: FC(F)c1[c]scn1 + [H]; 5.205
C-H: FC(F)c1cs[c]n1 + [H]; 4.887
C-F: [F] + F[CH]c1cscn1; 4.661
C-C: F[CH]F + [c]1cscn1; 4.650
C-H: F[C](F)c1cscn1 + [H]; 4.163